Calculated positions (Å) and forces (eV/Å, ±0.009), distorted molecules. Atoms in the order of the SMILES, hydrogens last

## C=C=CCC(=O)OC

Energy above the relaxed shape: 0.375 eV

16
positions, forces
C 0.076 1.313 -3.510 0.458 -0.323 0.318
C -0.225 0.505 -2.524 -0.292 -0.932 1.504
C -0.497 -0.301 -1.489 -0.153 0.179 -1.924
C -0.773 0.170 -0.100 0.863 0.933 -1.298
C 0.040 -0.595 0.879 -2.345 4.776 2.559
O 0.565 -1.605 0.760 2.445 -4.558 -0.990
O -0.001 0.086 2.089 0.297 -0.064 -0.622
C 0.719 -0.563 3.141 -1.678 -2.099 -0.607
H 1.125 1.549 -3.702 -0.427 0.002 -0.105
H -0.703 1.704 -4.138 -0.036 0.231 -0.178
H -0.609 -1.375 -1.686 0.227 0.452 0.060
H -0.554 1.242 -0.076 0.092 -0.205 0.421
H -1.802 0.082 0.156 -0.925 -0.284 0.273
H 1.753 -0.673 2.896 0.579 -0.094 -0.125
H 0.237 -1.594 3.296 0.953 1.367 -0.068
H 0.571 0.023 4.007 -0.056 0.619 0.783

Bond to hydrogen, length, relaxed length, force on H away from its neighbour:
C1–H9 1.092 1.081 -0.391
C1–H10 1.074 1.081 0.214
C3–H11 1.098 1.083 -0.476
C4–H12 1.094 1.088 -0.173
C4–H13 1.064 1.093 0.984
C8–H14 1.068 1.087 0.599
C8–H15 1.149 1.087 -1.636
C8–H16 1.056 1.083 0.993

## COC(=O)C/C(=N\O)c1ccccc1

Energy above the relaxed shape: 0.571 eV

25
positions, forces
C 2.618 1.566 1.194 -0.015 0.028 -0.057
O 1.610 0.575 1.421 0.001 0.080 -0.101
C 1.836 -0.596 0.814 -0.152 -0.653 1.168
O 2.814 -0.835 0.156 -0.263 -0.006 -0.160
C 0.728 -1.612 1.213 -0.551 2.538 -9.258
C -0.647 -0.969 0.888 0.548 -0.579 1.225
N -1.584 -1.013 1.761 -0.288 0.110 -0.126
O -1.193 -1.658 2.939 -0.026 0.025 0.027
C -0.966 -0.293 -0.387 0.336 -0.147 -0.023
C -0.197 -0.535 -1.527 0.000 -0.001 -0.021
C -0.497 0.101 -2.729 0.005 -0.007 0.026
C -1.563 0.986 -2.804 -0.009 0.004 0.018
C -2.331 1.237 -1.668 0.035 -0.023 -0.027
C -2.035 0.606 -0.470 -0.038 0.012 0.074
H 3.582 1.213 1.551 -0.007 -0.011 0.003
H 2.297 2.439 1.748 -0.003 0.016 0.006
H 2.689 1.788 0.132 0.012 0.015 0.001
H 0.860 -2.429 0.434 -0.072 0.571 1.314
H 0.808 -1.910 2.118 0.466 -1.952 5.925
H -1.991 -1.602 3.470 0.016 -0.003 -0.021
H 0.639 -1.219 -1.491 0.002 -0.003 0.013
H 0.106 -0.099 -3.603 0.003 -0.004 -0.008
H -1.793 1.484 -3.735 0.000 -0.002 -0.003
H -3.156 1.933 -1.717 -0.009 -0.003 0.010
H -2.622 0.803 0.415 0.007 -0.002 -0.005

Bond to hydrogen, length, relaxed length, force on H away from its neighbour:
C1–H15 1.087 1.087 -0.002
C1–H16 1.083 1.083 0.017
C1–H17 1.087 1.087 0.003
C5–H18 1.137 1.088 -1.319
C5–H19 0.956 1.087 6.255
O8–H20 0.960 0.960 -0.025
C10–H21 1.081 1.081 0.004
C11–H22 1.081 1.081 0.009
C12–H23 1.081 1.081 0.002
C13–H24 1.080 1.080 0.004
C14–H25 1.080 1.080 -0.008

## C=C[C@@H](OC(=O)CCCl)C(C)=O

Energy above the relaxed shape: 1.262 eV

23
positions, forces
C 1.876 1.347 2.464 0.875 4.285 6.128
C 1.801 0.584 1.490 -1.273 -4.920 -5.818
C 0.454 0.128 0.845 1.623 0.944 0.230
O 0.632 0.439 -0.589 -0.628 -0.482 1.386
C -0.493 0.160 -1.261 -1.961 -1.302 3.751
O -1.509 -0.220 -0.654 1.556 0.818 -1.550
C -0.333 0.231 -2.672 0.856 0.944 -4.308
C -1.616 0.653 -3.441 -1.281 -1.106 3.850
Cl -2.018 2.363 -3.072 -0.006 -0.197 0.071
C 0.230 -1.381 1.124 2.619 -0.451 -4.602
C -0.398 -1.654 2.368 -0.588 -2.972 3.194
O 0.666 -2.216 0.292 -1.261 1.922 2.295
H 2.842 1.599 2.938 -0.559 -0.145 -0.451
H 1.020 1.772 3.003 0.177 -0.154 -0.500
H 2.679 0.113 1.032 -0.290 0.280 0.109
H -0.340 0.740 1.307 0.127 -0.331 -0.551
H 0.502 0.966 -2.962 -1.108 -1.163 0.558
H -0.028 -0.782 -3.066 -0.224 0.888 0.547
H -2.505 -0.007 -3.088 1.527 1.268 -0.655
H -1.516 0.623 -4.458 0.431 -0.322 -2.435
H -1.467 -1.439 2.266 0.149 0.272 0.253
H 0.076 -1.084 3.216 -0.694 -0.348 -0.897
H -0.323 -2.801 2.634 -0.068 2.274 -0.608

Bond to hydrogen, length, relaxed length, force on H away from its neighbour:
C1–H13 1.105 1.080 -0.715
C1–H14 1.097 1.082 -0.443
C2–H15 1.097 1.083 -0.398
C3–H16 1.104 1.091 -0.505
C7–H17 1.150 1.088 -1.689
C7–H18 1.129 1.093 -1.048
C8–H19 1.162 1.085 -2.087
C8–H20 1.022 1.084 2.474
C11–H21 1.095 1.091 -0.116
C11–H22 1.126 1.090 -1.143
C11–H23 1.180 1.084 -2.352

## CC(C)/C=N\OC(=O)CC(F)F

Energy above the relaxed shape: 0.460 eV

23
positions, forces
C 2.688 -1.752 -0.048 -0.072 1.059 1.320
C 1.683 -1.020 0.886 -0.027 0.451 -2.219
C 1.755 -1.467 2.271 2.282 -1.517 2.428
C 0.319 -1.249 0.354 -1.291 -1.573 -0.074
N -0.605 -0.477 -0.061 0.470 0.924 -0.119
O -0.109 0.899 -0.032 0.544 -1.157 0.579
C -0.968 1.798 -0.480 -1.118 1.437 -1.373
O -0.656 2.970 -0.446 -0.193 -0.819 0.192
C -2.303 1.322 -1.086 0.803 0.162 1.157
C -3.043 2.473 -1.747 -0.072 -3.426 0.077
F -2.484 2.702 -2.934 0.037 0.621 -0.560
F -4.317 1.991 -1.959 0.136 0.598 -0.178
H 3.704 -1.532 0.287 -0.115 -0.333 0.048
H 2.606 -1.406 -1.043 -0.172 0.512 -1.069
H 2.479 -2.795 -0.064 0.072 -0.947 0.207
H 1.846 0.042 0.846 0.310 0.452 -0.108
H 1.099 -0.960 2.960 -0.286 0.281 0.030
H 2.832 -1.301 2.652 -1.597 -0.243 -0.456
H 1.574 -2.562 2.381 0.046 0.657 -0.149
H -0.073 -2.298 0.328 0.544 0.772 0.092
H -2.868 0.912 -0.236 -0.125 0.150 -0.398
H -2.147 0.505 -1.784 -0.017 0.043 -0.090
H -3.080 3.306 -1.132 -0.162 1.893 0.666

Bond to hydrogen, length, relaxed length, force on H away from its neighbour:
C1–H13 1.092 1.088 -0.159
C1–H14 1.057 1.089 1.188
C1–H15 1.064 1.091 0.911
C2–H16 1.075 1.086 0.497
C3–H17 1.078 1.088 0.325
C3–H18 1.154 1.089 -1.675
C3–H19 1.115 1.091 -0.667
C4–H20 1.120 1.087 -0.915
C9–H21 1.100 1.090 -0.299
C9–H22 1.086 1.087 0.023
C10–H23 1.036 1.086 1.923

## C=CN(C)COC(F)(F)F

Energy above the relaxed shape: 8.513 eV

18
positions, forces
C 2.722 -0.392 -0.868 -1.450 15.902 12.155
C 1.632 0.566 -0.176 0.603 -11.732 -12.540
N 0.329 0.286 -0.887 1.484 8.924 10.853
C -0.033 -0.669 -1.669 9.007 -8.472 -1.658
C -0.707 0.650 0.149 2.992 2.440 -2.747
O -0.763 -0.328 1.344 3.465 1.447 -6.086
C -1.830 -0.018 1.797 -8.674 -1.442 10.429
F -1.938 1.208 2.601 1.064 -2.432 -2.025
F -1.952 -1.203 2.844 -0.148 2.857 -1.565
F -3.135 -0.061 1.321 2.856 0.013 -1.133
H 2.683 -1.134 -1.377 -0.772 -8.555 -6.310
H 3.560 0.184 -0.350 0.159 -2.246 -1.427
H 1.712 1.167 0.564 0.529 4.140 4.527
H 0.316 -1.768 -1.145 -1.821 2.054 -1.524
H 0.630 -0.657 -2.595 -0.585 -0.112 0.829
H -0.891 -0.449 -1.981 -7.515 0.312 -2.364
H -0.526 1.726 0.557 0.092 -2.226 -0.312
H -1.566 0.765 -0.493 -1.284 -0.873 0.899

Bond to hydrogen, length, relaxed length, force on H away from its neighbour:
C1–H11 0.901 1.079 10.648
C1–H12 1.141 1.078 -1.665
C2–H13 0.957 1.082 6.147
C4–H14 1.267 1.092 -2.915
C4–H15 1.139 1.088 -1.016
C4–H16 0.939 1.088 7.725
C5–H17 1.165 1.087 -2.151
C5–H18 1.079 1.087 0.394

## O/C(=C/CCl)Cc1ccncc1

Energy above the relaxed shape: 0.437 eV

22
positions, forces
O -0.869 -1.584 1.618 1.369 0.862 1.064
C -1.260 -0.700 0.695 -2.949 -1.166 -1.767
C -2.229 -1.038 -0.220 0.659 0.163 0.703
C -2.787 -0.125 -1.263 1.501 0.114 0.472
Cl -2.056 -0.520 -2.879 -0.188 0.063 -0.035
C -0.629 0.598 0.849 0.959 1.367 0.751
C 0.815 0.530 0.452 1.106 0.173 -1.759
C 1.206 0.300 -0.910 -1.886 0.253 2.182
C 2.486 0.245 -1.275 2.870 0.537 1.179
N 3.523 0.415 -0.389 -0.425 -0.334 0.730
C 3.194 0.600 0.913 -0.961 0.296 -2.449
C 1.857 0.745 1.313 0.188 -0.567 2.173
H -1.242 -2.431 1.480 -0.625 -1.104 -0.375
H -2.611 -2.077 -0.211 0.255 0.700 -0.024
H -2.532 0.929 -1.082 -0.225 -0.479 -0.061
H -3.837 -0.246 -1.363 -0.808 -0.049 -0.209
H -1.094 1.401 0.282 -0.251 -0.263 -0.160
H -0.675 0.919 1.905 -0.049 -0.266 -0.300
H 0.474 0.178 -1.640 -1.258 -0.267 -1.075
H 2.789 0.110 -2.290 0.047 -0.122 -0.453
H 3.987 0.719 1.610 0.566 0.019 0.365
H 1.659 0.874 2.402 0.107 0.068 -0.954

Bond to hydrogen, length, relaxed length, force on H away from its neighbour:
O1–H13 0.936 0.961 1.304
C3–H14 1.107 1.084 -0.745
C4–H15 1.099 1.083 -0.521
C4–H16 1.062 1.084 0.824
C6–H17 1.087 1.087 -0.003
C6–H18 1.105 1.090 -0.362
C8–H19 1.041 1.083 1.670
C9–H20 1.068 1.082 0.459
C11–H21 1.062 1.083 0.664
C12–H22 1.114 1.082 -0.943